# Computed dissociation curves (isolated molecules, molecules kept rigid in the shapes that they have in contact, zero with the same shapes far apart, ±0.4 kJ/mol)

## C[S@@](=O)C=C=O and c1ccsc1, C···S

| distance (Å) | interaction energy (kJ/mol) |
| --- | --- |
| 3.18 | -12.1 |
| 3.38 | -21.1 |
| 3.58 | -23.2 |
| 3.78 | -21.9 |
| 3.98 | -19.3 |
| 4.28 | -14.9 |
| 4.58 | -11.1 |
| 5.08 | -6.5 |
| 5.58 | -3.8 |
| 6.58 | -1.4 |
| 7.58 | -0.6 |
| 9.58 | -0.1 |

## C1CS1 and O=c1cc[nH]c(=O)[nH]1, S···H

| distance (Å) | interaction energy (kJ/mol) |
| --- | --- |
| 1.95 | -19.6 |
| 2.15 | -37.6 |
| 2.35 | -41.6 |
| 2.55 | -39.3 |
| 2.75 | -34.5 |
| 3.05 | -26.7 |
| 3.35 | -20.1 |
| 3.85 | -12.4 |
| 4.35 | -7.9 |
| 5.35 | -3.7 |
| 6.35 | -1.9 |
| 8.35 | -0.8 |

## S[C@@H]1CCO1 and Cl, O···Cl

| distance (Å) | interaction energy (kJ/mol) |
| --- | --- |
| 2.63 | -8.3 |
| 2.83 | -28.6 |
| 3.03 | -33.0 |
| 3.23 | -30.7 |
| 3.43 | -26.1 |
| 3.73 | -19.0 |
| 4.03 | -13.4 |
| 4.53 | -7.4 |
| 5.03 | -4.2 |
| 6.03 | -1.7 |
| 7.03 | -0.8 |
| 9.03 | -0.2 |